**Calculated electron affinities of radicals (gas phase, 298.15 K, ±0.6 kcal/mol)**

radical,anion,electron affinity (kcal/mol)
NCC[N]C(=O)c1cccc(Cl)c1,NCC[N-]C(=O)c1cccc(Cl)c1,75.4
[CH2]C(=O)CCC(N)O,[CH2-]C(=O)CCC(N)O,57.9
CC(=O)[CH]CC(N)O,CC(=O)[CH-]CC(N)O,55.9
CC(=O)CCC([NH])O,CC(=O)CCC([NH-])O,36.7
CC(=O)CCC(N)[O],CC(=O)CCC(N)[O-],53.5
[CH2]C(=O)Nc1ccc2ccc(C(=O)O)cc2n1,[CH2-]C(=O)Nc1ccc2ccc(C(=O)O)cc2n1,54.7
CC(=O)[N]c1ccc2ccc(C(=O)O)cc2n1,CC(=O)[N-]c1ccc2ccc(C(=O)O)cc2n1,75.7
CC(=O)Nc1ccc2ccc(C([O])=O)cc2n1,CC(=O)Nc1ccc2ccc(C(=O)[O-])cc2n1,87.2
COc1cc(C[O])n[nH]1,COc1cc(C[O-])n[nH]1,44.4
COC1=CC(CO)=N[N]1,COc1cc(CO)n[n-]1,64.8
[CH2]C(=O)Oc1cnc(C2CC2)nc1,[CH2-]C(=O)Oc1cnc(C2CC2)nc1,57.0
[CH2]S(=O)(=O)C(O)Cc1ccc(C(F)(F)F)cc1,[CH2-]S(=O)(=O)C(O)Cc1ccc(C(F)(F)F)cc1,64.6
CS(=O)(=O)[C](O)Cc1ccc(C(F)(F)F)cc1,CS(=O)(=O)[C-](O)Cc1ccc(C(F)(F)F)cc1,43.7
CSc1ccc([O])cc1,CSc1ccc([O-])cc1,54.6
CC(C)(C)C(=O)[CH]c1ccc(Cl)cc1,CC(C)(C)C(=O)[CH-]c1ccc(Cl)cc1,53.7